## Calculated proton affinities (isolated molecules, 298.15 K, ±0.5 kcal/mol)

### C#CCOC(=O)CC

| ion formed | atom | proton affinity (kcal/mol) |
| --- | --- | --- |
| C#CCOC(=[OH+])CC | O | 196.7 |
| C#CC[OH+]C(=O)CC | O | 180.3 |

### COC(C)=NCC1CC1

| ion formed | atom | proton affinity (kcal/mol) |
| --- | --- | --- |
| COC(C)=[NH+]CC1CC1 | N | 233.3 |

### NCOCF

| ion formed | atom | proton affinity (kcal/mol) |
| --- | --- | --- |
| [NH3+]COCF | N | 211.0 |

### Nc1ccc(-c2cc(Cl)[nH]n2)cc1

| ion formed | atom | proton affinity (kcal/mol) |
| --- | --- | --- |
| Nc1ccc(-c2cc(Cl)[nH][nH+]2)cc1 | N | 221.7 |
| [NH3+]c1ccc(-c2cc(Cl)[nH]n2)cc1 | N | 212.4 |